Reaction enthalpies from bond strengths, computed (isolated molecules, 298.15 K, bond dissociation enthalpies in kcal/mol, from a machine-learned potential, ±0.5 kcal/mol)

CCN(C)C(=O)CS + OO → OCS + CCN(C)C(=O)O
Broken: C-C in CCN(C)C(=O)CS 78.3, O-O in OO 50.1
Formed: C-O in OCS 89.1, C-O in CCN(C)C(=O)O 107.8
ΔH = 128.4 - 196.9 = -68.5 kcal/mol